## Conformers of O=C(O)Cc1ccc(C(F)F)o1, computed (gas phase, atoms numbered as in the SMILES, hydrogens last, machine-learned potential, ±0.1 kcal/mol)

| conformer | shape | ΔE (kcal/mol) |
| --- | --- | --- |
| 1 | O1-C2-O3-H13 0°; O1-C2-C4-C5 -9°; C2-C4-C5-C6 108°; C7-C8-C9-F10 -6° | 0.00 |
| 2 | O1-C2-O3-H13 0°; O1-C2-C4-C5 6°; C2-C4-C5-C6 -2°; C7-C8-C9-F10 -8° | 0.21 |
| 3 | O1-C2-O3-H13 0°; O1-C2-C4-C5 136°; C2-C4-C5-C6 118°; C7-C8-C9-F10 -10° | 0.58 |
| 4 | O1-C2-O3-H13 -1°; O1-C2-C4-C5 143°; C2-C4-C5-C6 117°; C7-C8-C9-F10 121° | 0.85 |